## Conformers (computed, gas phase, atoms numbered as in the SMILES, hydrogens last, from a machine-learned potential, ±0.1 kcal/mol)

### OB(O)[C@H]1C[C@]2(OC(F)(F)F)SCO[C@H](Cl)[C@@H]2N1C(F)(F)F

conformer,shape,energy above the lowest (kcal/mol)
1,H23-O1-B2-O3 -177°; O1-B2-O3-H24 -1°; O1-B2-C4-C5 77°; C5-C6-O7-C8 -54°; C6-O7-C8-F9 -161°,0.00
2,H23-O1-B2-O3 -1°; O1-B2-O3-H24 2°; O1-B2-C4-C5 -110°; C5-C6-O7-C8 -58°; C6-O7-C8-F9 75°; C5 on C6 axial; O7 on C6 equatorial; Cl16 on C15 axial; N18 on C17 equatorial,0.84
3,H23-O1-B2-O3 3°; O1-B2-O3-H24 0°; O1-B2-C4-C5 -69°; C5-C6-O7-C8 -83°; C6-O7-C8-F9 154°,1.74
4,H23-O1-B2-O3 -178°; O1-B2-O3-H24 179°; O1-B2-C4-C5 161°; C5-C6-O7-C8 180°; C6-O7-C8-F9 60°,2.22

### C#CC/C=C\N(C)CCC

conformer,shape,energy above the lowest (kcal/mol)
1,C2-C3-C4-C5 -104°; C4-C5-N6-C7 -160°; C5-N6-C8-C9 -160°; N6-C8-C9-C10 61°,0.00
2,C2-C3-C4-C5 97°; C4-C5-N6-C7 173°; C5-N6-C8-C9 -61°; N6-C8-C9-C10 -180°,0.31
3,C2-C3-C4-C5 -91°; C4-C5-N6-C7 1°; C5-N6-C8-C9 94°; N6-C8-C9-C10 -61°,0.31
4,C2-C3-C4-C5 -91°; C4-C5-N6-C7 -3°; C5-N6-C8-C9 78°; N6-C8-C9-C10 -179°,0.38
5,C2-C3-C4-C5 -101°; C4-C5-N6-C7 -166°; C5-N6-C8-C9 85°; N6-C8-C9-C10 -60°,0.93

### N[C@]1([N+](=O)[O-])c2nncnc2C[C@H]1NCc1ccccc1

conformer,shape,energy above the lowest (kcal/mol)
1,H22-N1-C2-N3 66°; N1-C2-N3-O4 -3°; C12-C13-N14-C15 -84°; C13-N14-C15-C16 57°; N14-C15-C16-C17 -110°,0.00
2,H22-N1-C2-N3 -53°; N1-C2-N3-O4 10°; C12-C13-N14-C15 -127°; C13-N14-C15-C16 -73°; N14-C15-C16-C17 -59°,0.07
3,H22-N1-C2-N3 63°; N1-C2-N3-O4 177°; C12-C13-N14-C15 -74°; C13-N14-C15-C16 -69°; N14-C15-C16-C17 127°,0.09
4,H22-N1-C2-N3 -43°; N1-C2-N3-O4 23°; C12-C13-N14-C15 -161°; C13-N14-C15-C16 177°; N14-C15-C16-C17 -117°,1.19
5,H22-N1-C2-N3 -41°; N1-C2-N3-O4 23°; C12-C13-N14-C15 -66°; C13-N14-C15-C16 -177°; N14-C15-C16-C17 -56°,2.24

### OCON[C@H]1C[C@H]1S[C@H]([C@H](O)Cl)[C@@]12CCSCC[C@H]1CCCO2

conformer,shape,energy above the lowest (kcal/mol)
1,H24-O1-C2-O3 63°; O1-C2-O3-N4 -95°; C2-O3-N4-C5 -170°; O3-N4-C5-C6 -164°; C6-C7-S8-C9 136°; hydrogen bond O1-H···O11 2.02 Å,0.00
2,H24-O1-C2-O3 -72°; O1-C2-O3-N4 65°; C2-O3-N4-C5 -127°; O3-N4-C5-C6 -146°; C6-C7-S8-C9 -80°; hydrogen bond O11-H···O23 1.78 Å,1.49
3,H24-O1-C2-O3 -69°; O1-C2-O3-N4 -72°; C2-O3-N4-C5 -159°; O3-N4-C5-C6 84°; C6-C7-S8-C9 -159°,4.69
4,H24-O1-C2-O3 63°; O1-C2-O3-N4 73°; C2-O3-N4-C5 -117°; O3-N4-C5-C6 101°; C6-C7-S8-C9 162°; hydrogen bond N4-H···O11 2.24 Å,6.60
5,H24-O1-C2-O3 -64°; O1-C2-O3-N4 173°; C2-O3-N4-C5 118°; O3-N4-C5-C6 -169°; C6-C7-S8-C9 -61°; hydrogen bond O11-H···O23 1.75 Å,7.12

### OCON[C@H]1C[C@H]1S[C@@H]([C@H](O)Cl)[C@@]12CCSCC[C@@H]1CCCO2

conformer,shape,energy above the lowest (kcal/mol)
1,H24-O1-C2-O3 71°; O1-C2-O3-N4 -65°; C2-O3-N4-C5 128°; O3-N4-C5-C6 70°; C6-C7-S8-C9 156°; C9 on C13 axial; C14 on C13 equatorial; C18 on C19 axial,0.00
2,H24-O1-C2-O3 94°; O1-C2-O3-N4 -64°; C2-O3-N4-C5 -135°; O3-N4-C5-C6 27°; C6-C7-S8-C9 157°; C9 on C13 axial; C14 on C13 equatorial; C18 on C19 axial; hydrogen bond O1-H···O11 2.28 Å,0.40
3,H24-O1-C2-O3 -68°; O1-C2-O3-N4 -58°; C2-O3-N4-C5 -67°; O3-N4-C5-C6 92°; C6-C7-S8-C9 148°; C9 on C13 axial; C14 on C13 equatorial; C18 on C19 axial,2.43
4,H24-O1-C2-O3 -73°; O1-C2-O3-N4 72°; C2-O3-N4-C5 157°; O3-N4-C5-C6 67°; C6-C7-S8-C9 177°; C9 on C13 axial; C14 on C13 equatorial; C18 on C19 axial,2.67
5,H24-O1-C2-O3 -70°; O1-C2-O3-N4 -70°; C2-O3-N4-C5 -166°; O3-N4-C5-C6 81°; C6-C7-S8-C9 -20°,3.53

### O=C(N[C@H]1CO[C@H]2NCC[C@H]2SC1)[C@@H]1CCCCN[C@H]1O

conformer,shape,energy above the lowest (kcal/mol)
1,O1-C2-N3-C4 -9°; C2-N3-C4-C5 158°; O1-C2-C14-C15 176°; N19-C20-O21-H46 171°; hydrogen bond O21-H···O1 1.90 Å,0.00
2,O1-C2-N3-C4 6°; C2-N3-C4-C5 80°; O1-C2-C14-C15 -175°; N19-C20-O21-H46 167°; hydrogen bond O21-H···O1 1.92 Å,0.67
3,O1-C2-N3-C4 -3°; C2-N3-C4-C5 158°; O1-C2-C14-C15 159°; N19-C20-O21-H46 163°; hydrogen bond O21-H···O1 1.77 Å,2.95
4,O1-C2-N3-C4 13°; C2-N3-C4-C5 71°; O1-C2-C14-C15 5°; N19-C20-O21-H46 68°; hydrogen bond N3-H···O21 2.16 Å,3.20
5,O1-C2-N3-C4 -5°; C2-N3-C4-C5 162°; O1-C2-C14-C15 -52°; N19-C20-O21-H46 70°; hydrogen bond N3-H···O21 2.00 Å,6.43